## Computed electron affinities of radicals (isolated molecules, 298.15 K, machine-learned potential, ±0.5 kcal/mol)

| radical | anion | electron affinity (kcal/mol) |
| --- | --- | --- |
| [NH]Cc1ccc2cccc(F)c2c1 | [NH-]Cc1ccc2cccc(F)c2c1 | 29.1 |
| CSCN(C)C(=O)[CH]C#N | CSCN(C)C(=O)[CH-]C#N | 65.4 |